Conformers (calculated, gas phase, atoms numbered as in the SMILES, hydrogens last, machine-learned potential, ±0.004 eV):

C#CC[C@H](O)[C@H](O)CB(O)O:

conformer,shape,ΔE (eV)
1,C2-C3-C4-O5 -58°; C3-C4-O5-H16 55°; C3-C4-C6-O7 -163°; C4-C6-O7-H18 170°; C4-C6-C8-B9 68°; hydrogen bond O11-H···O7 2.03 Å,0.000
2,C2-C3-C4-O5 -62°; C3-C4-O5-H16 60°; C3-C4-C6-O7 -178°; C4-C6-O7-H18 -46°; C4-C6-C8-B9 176°; hydrogen bond O7-H···O5 2.21 Å,0.014
3,C2-C3-C4-O5 -58°; C3-C4-O5-H16 49°; C3-C4-C6-O7 -62°; C4-C6-O7-H18 -81°; C4-C6-C8-B9 -72°,0.022
4,C2-C3-C4-O5 180°; C3-C4-O5-H16 -166°; C3-C4-C6-O7 173°; C4-C6-O7-H18 79°; C4-C6-C8-B9 173°; hydrogen bond O5-H···O7 2.19 Å,0.138

CSc1ccc([Si](C)(C)C)o1:

conformer,shape,ΔE (eV)
1,C1-S2-C3-C4 -120°; C5-C6-Si7-C8 -121°,0.000
2,C1-S2-C3-C4 2°; C5-C6-Si7-C8 -117°,0.033
3,C1-S2-C3-C4 179°; C5-C6-Si7-C8 0°,0.063
4,C1-S2-C3-C4 -48°; C5-C6-Si7-C8 -119°,0.074

OC[C@H]1CCC[C@@H](c2ccccc2)N1:

conformer,shape,ΔE (eV)
1,H15-O1-C2-C3 -39°; O1-C2-C3-C4 -63°; C6-C7-C8-C9 -109°; C2 on C3 equatorial; C8 on C7 equatorial; hydrogen bond O1-H···N14 2.25 Å,0.000
2,H15-O1-C2-C3 -71°; O1-C2-C3-C4 180°; C6-C7-C8-C9 -103°; C2 on C3 equatorial; C8 on C7 equatorial,0.032
3,H15-O1-C2-C3 37°; O1-C2-C3-C4 179°; C6-C7-C8-C9 -178°; C2 on C3 equatorial; C8 on C7 equatorial; hydrogen bond O1-H···N14 2.22 Å,0.064
4,H15-O1-C2-C3 -71°; O1-C2-C3-C4 66°; C6-C7-C8-C9 73°; C2 on C3 equatorial; C8 on C7 equatorial,0.091
5,H15-O1-C2-C3 65°; O1-C2-C3-C4 64°; C6-C7-C8-C9 -105°; C2 on C3 equatorial; C8 on C7 equatorial,0.092

CC[C@H]1CCN([C@H](N)Nc2ccccc2)CS1:

conformer,shape,ΔE (eV)
1,C1-C2-C3-C4 -59°; C5-N6-C7-N8 -72°; N6-C7-N8-H29 45°; N6-C7-N9-C10 -87°; C7-N9-C10-C11 -155°; C2 on C3 equatorial; C7 on N6 equatorial,0.000
2,C1-C2-C3-C4 -62°; C5-N6-C7-N8 59°; N6-C7-N8-H29 45°; N6-C7-N9-C10 -150°; C7-N9-C10-C11 152°,0.057
3,C1-C2-C3-C4 61°; C5-N6-C7-N8 55°; N6-C7-N8-H29 82°; N6-C7-N9-C10 -146°; C7-N9-C10-C11 -24°,0.089
4,C1-C2-C3-C4 64°; C5-N6-C7-N8 79°; N6-C7-N8-H29 -62°; N6-C7-N9-C10 -84°; C7-N9-C10-C11 4°; C2 on C3 equatorial; C7 on N6 equatorial,0.102

CC[C@H]1CCN([C@@H](N)Nc2ccccc2)CS1:

conformer,shape,ΔE (eV)
1,C1-C2-C3-C4 -62°; C5-N6-C7-N8 -57°; N6-C7-N8-H29 79°; N6-C7-N9-C10 153°; C7-N9-C10-C11 -152°; C2 on C3 equatorial; C7 on N6 axial,0.000
2,C1-C2-C3-C4 64°; C5-N6-C7-N8 -60°; N6-C7-N8-H29 -58°; N6-C7-N9-C10 -63°; C7-N9-C10-C11 -41°; C2 on C3 equatorial; C7 on N6 axial,0.072
3,C1-C2-C3-C4 174°; C5-N6-C7-N8 98°; N6-C7-N8-H29 75°; N6-C7-N9-C10 155°; C7-N9-C10-C11 -158°; C2 on C3 equatorial; C7 on N6 axial,0.075
4,C1-C2-C3-C4 -60°; C5-N6-C7-N8 -61°; N6-C7-N8-H29 73°; N6-C7-N9-C10 78°; C7-N9-C10-C11 -26°; C2 on C3 equatorial; C7 on N6 equatorial,0.078
5,C1-C2-C3-C4 58°; C5-N6-C7-N8 -64°; N6-C7-N8-H29 -178°; N6-C7-N9-C10 165°; C7-N9-C10-C11 141°; C2 on C3 axial; C7 on N6 equatorial,0.117

O=C(O)[C@H]1CC[C@H](Oc2ccccc2)C1:

conformer,shape,ΔE (eV)
1,O1-C2-O3-H16 1°; O1-C2-C4-C5 -92°; C6-C7-O8-C9 172°; C7-O8-C9-C10 178°,0.000
2,O1-C2-O3-H16 1°; O1-C2-C4-C5 -96°; C6-C7-O8-C9 171°; C7-O8-C9-C10 -177°,0.003
3,O1-C2-O3-H16 1°; O1-C2-C4-C5 -91°; C6-C7-O8-C9 76°; C7-O8-C9-C10 -176°,0.006
4,O1-C2-O3-H16 1°; O1-C2-C4-C5 -92°; C6-C7-O8-C9 76°; C7-O8-C9-C10 -175°,0.009
5,O1-C2-O3-H16 -1°; O1-C2-C4-C5 -19°; C6-C7-O8-C9 171°; C7-O8-C9-C10 1°,0.021